## Proton affinities, calculated (isolated molecules, 298.15 K, ±0.5 kcal/mol)

### NCC(=O)CCC(N)=O

ion formed: atom; proton affinity (kcal/mol)
NC(=O)CCC(=O)C[NH3+]: N; 231.0

### CSc1ccncc1C

CSc1cc[nH+]cc1C: N; 235.2
C[SH+]c1ccncc1C: S; 195.9